## Computed interaction energies (gas phase, molecules kept rigid in the shapes that they have in contact, zero with the same shapes far apart, machine-learned potential, ±0.004 eV)

### C#C/C=C/CCl and CSC (dimethyl sulfide), C···S

{"distance_angstrom": 3.31, "interaction_energy_ev": -0.131}
{"distance_angstrom": 3.51, "interaction_energy_ev": -0.196}
{"distance_angstrom": 3.71, "interaction_energy_ev": -0.212}
{"distance_angstrom": 3.91, "interaction_energy_ev": -0.203}
{"distance_angstrom": 4.11, "interaction_energy_ev": -0.182}
{"distance_angstrom": 4.41, "interaction_energy_ev": -0.146}
{"distance_angstrom": 4.71, "interaction_energy_ev": -0.112}
{"distance_angstrom": 5.21, "interaction_energy_ev": -0.070}
{"distance_angstrom": 5.71, "interaction_energy_ev": -0.044}
{"distance_angstrom": 6.71, "interaction_energy_ev": -0.018}
{"distance_angstrom": 7.71, "interaction_energy_ev": -0.009}
{"distance_angstrom": 9.71, "interaction_energy_ev": -0.003}

### CSSC (dimethyl disulfide) and CC(C)(C)C (neopentane), S···C

{"distance_angstrom": 3.64, "interaction_energy_ev": -0.065}
{"distance_angstrom": 3.84, "interaction_energy_ev": -0.105}
{"distance_angstrom": 4.04, "interaction_energy_ev": -0.115}
{"distance_angstrom": 4.24, "interaction_energy_ev": -0.109}
{"distance_angstrom": 4.44, "interaction_energy_ev": -0.096}
{"distance_angstrom": 4.74, "interaction_energy_ev": -0.075}
{"distance_angstrom": 5.04, "interaction_energy_ev": -0.056}
{"distance_angstrom": 5.54, "interaction_energy_ev": -0.034}
{"distance_angstrom": 6.04, "interaction_energy_ev": -0.020}
{"distance_angstrom": 7.04, "interaction_energy_ev": -0.008}
{"distance_angstrom": 8.04, "interaction_energy_ev": -0.004}
{"distance_angstrom": 10.04, "interaction_energy_ev": -0.001}

### CCC1=CCC1 and Oc1ccccc1 (phenol), C···H

{"distance_angstrom": 1.88, "interaction_energy_ev": -0.136}
{"distance_angstrom": 2.08, "interaction_energy_ev": -0.251}
{"distance_angstrom": 2.28, "interaction_energy_ev": -0.278}
{"distance_angstrom": 2.48, "interaction_energy_ev": -0.262}
{"distance_angstrom": 2.68, "interaction_energy_ev": -0.231}
{"distance_angstrom": 2.98, "interaction_energy_ev": -0.180}
{"distance_angstrom": 3.28, "interaction_energy_ev": -0.135}
{"distance_angstrom": 3.78, "interaction_energy_ev": -0.081}
{"distance_angstrom": 4.28, "interaction_energy_ev": -0.049}
{"distance_angstrom": 5.28, "interaction_energy_ev": -0.018}
{"distance_angstrom": 6.28, "interaction_energy_ev": -0.008}
{"distance_angstrom": 8.28, "interaction_energy_ev": -0.002}

### COC (dimethyl ether) and N#Cc1ccccc1 (benzonitrile), O···C

{"distance_angstrom": 2.84, "interaction_energy_ev": -0.106}
{"distance_angstrom": 3.04, "interaction_energy_ev": -0.202}
{"distance_angstrom": 3.24, "interaction_energy_ev": -0.224}
{"distance_angstrom": 3.44, "interaction_energy_ev": -0.212}
{"distance_angstrom": 3.64, "interaction_energy_ev": -0.186}
{"distance_angstrom": 3.94, "interaction_energy_ev": -0.144}
{"distance_angstrom": 4.24, "interaction_energy_ev": -0.108}
{"distance_angstrom": 4.74, "interaction_energy_ev": -0.065}
{"distance_angstrom": 5.24, "interaction_energy_ev": -0.039}
{"distance_angstrom": 6.24, "interaction_energy_ev": -0.015}
{"distance_angstrom": 7.24, "interaction_energy_ev": -0.006}
{"distance_angstrom": 9.24, "interaction_energy_ev": -0.001}